# Bond lengths and angles, computed (isolated molecules, atoms numbered as in the SMILES, hydrogens last)

## CS[C@]1(CCO)CC[C@@H]1OCCO

bond,length (Å)
C1-S2,1.802
S2-C3,1.814
C3-C4,1.520
C4-C5,1.523
C5-O6,1.415
C3-C7,1.557
C7-C8,1.545
C8-C9,1.525
C9-O10,1.398
O10-C11,1.419
C11-C12,1.508
C12-O13,1.412
C9-C3,1.564

angle,value (degrees)
C1-S2-C3,103.6
S2-C3-C4,115.0
S2-C3-C7,104.9
S2-C3-C9,112.7
C4-C3-C7,117.4
C4-C3-C9,117.0
C7-C3-C9,85.9
C3-C4-C5,115.2
C4-C5-O6,113.6
C3-C7-C8,89.2
C7-C8-C9,87.7
C8-C9-O10,116.4
C8-C9-C3,89.7
O10-C9-C3,121.3

## OB(O)C[C@H](O)[C@H](O)Cc1ccccc1

bond,length (Å)
O1-B2,1.359
B2-O3,1.365
B2-C4,1.583
C4-C5,1.521
C5-O6,1.429
C5-C7,1.524
C7-O8,1.424
C7-C9,1.528
C9-C10,1.504
C10:C11,1.395
C11:C12,1.393
C12:C13,1.389
C13:C14,1.392
C14:C15,1.389
C15:C10,1.397

angle,value (degrees)
O1-B2-O3,118.9
O1-B2-C4,123.1
O3-B2-C4,117.9
B2-C4-C5,117.1
C4-C5-O6,108.9
C4-C5-C7,113.9
O6-C5-C7,109.9
C5-C7-O8,104.3
C5-C7-C9,114.9
O8-C7-C9,111.2
C7-C9-C10,110.9
C9-C10-C11,120.9
C9-C10-C15,120.5
C11-C10-C15,118.6

## OB(O)C[C@H](O)[C@@H](O)Cc1ccccc1

bond,length (Å)
O1-B2,1.357
B2-O3,1.365
B2-C4,1.585
C4-C5,1.518
C5-O6,1.430
C5-C7,1.519
C7-O8,1.426
C7-C9,1.526
C9-C10,1.504
C10:C11,1.396
C11:C12,1.389
C12:C13,1.392
C13:C14,1.389
C14:C15,1.393
C15:C10,1.395

angle,value (degrees)
O1-B2-O3,119.0
O1-B2-C4,123.4
O3-B2-C4,117.6
B2-C4-C5,114.8
C4-C5-O6,107.8
C4-C5-C7,114.1
O6-C5-C7,108.4
C5-C7-O8,104.8
C5-C7-C9,113.3
O8-C7-C9,111.0
C7-C9-C10,111.1
C9-C10-C11,120.4
C9-C10-C15,120.9
C11-C10-C15,118.6

## CC(C)(C)c1cc(C(=O)O)cc(C(=O)O)n1

bond,length (Å)
C1-C2,1.525
C2-C3,1.532
C2-C4,1.532
C2-C5,1.519
C5:C6,1.394
C6:C7,1.392
C7-C8,1.491
C8=O9,1.203
C8-O10,1.343
C7:C11,1.387
C11:C12,1.388
C12-C13,1.505
C13=O14,1.200
C13-O15,1.335
C12:N16,1.332
N16:C5,1.341

angle,value (degrees)
C1-C2-C3,109.2
C1-C2-C4,109.1
C1-C2-C5,111.8
C3-C2-C4,109.5
C3-C2-C5,108.6
C4-C2-C5,108.6
C2-C5-C6,123.5
C2-C5-N16,116.1
C6-C5-N16,120.4
C5-C6-C7,119.7
C6-C7-C8,118.0
C6-C7-C11,119.6
C8-C7-C11,122.4
C7-C8-O9,124.1

## C[Si](C)(C)c1c(C(N)=O)ccc2c1OCS2

bond,length (Å)
C1-Si2,1.873
Si2-C3,1.873
Si2-C4,1.861
Si2-C5,1.907
C5:C6,1.416
C6-C7,1.495
C7-N8,1.362
C7=O9,1.218
C6:C10,1.393
C10:C11,1.393
C11:C12,1.380
C12:C13,1.401
C13-O14,1.371
O14-C15,1.414
C15-S16,1.824
C13:C5,1.389
S16-C12,1.753

angle,value (degrees)
C1-Si2-C3,105.4
C1-Si2-C4,112.5
C1-Si2-C5,110.3
C3-Si2-C4,109.0
C3-Si2-C5,109.2
C4-Si2-C5,110.4
Si2-C5-C6,124.2
Si2-C5-C13,121.3
C6-C5-C13,114.4
C5-C6-C7,119.4
C5-C6-C10,122.5
C7-C6-C10,117.9
C6-C7-N8,115.9
C6-C7-O9,121.9

## N#CCCOCS

bond,length (Å)
N1#C2,1.156
C2-C3,1.461
C3-C4,1.519
C4-O5,1.412
O5-C6,1.400
C6-S7,1.816

angle,value (degrees)
N1-C2-C3,178.6
C2-C3-C4,111.0
C3-C4-O5,106.3
C4-O5-C6,113.4
O5-C6-S7,115.0